**Enthalpies of isomers of C7H10O2, computed (gas phase, 298.15 K, ±0.008 eV)**

isomer: enthalpy above the lowest of these (eV)
CC(=O)[C@@H]1C[C@@H]1/C=C/O: 0.055
CC(=O)[C@@H]1C[C@H]1/C=C/O: 0.034
CC(=O)[C@@H]1C[C@@H]1/C=C\O: 0.029
CC(=O)[C@@H]1C[C@H]1/C=C\O: 0.000